# Conformers (computed, isolated molecules, atoms numbered as in the SMILES, hydrogens last, ±0.4 kJ/mol)

## C=C(CO/C=C\COC)[S@@](C)=O

conformer	shape	relative energy (kJ/mol)
1	C1-C2-C3-O4 -143°; C2-C3-O4-C5 70°; C3-O4-C5-C6 -180°; C5-C6-C7-O8 115°; C6-C7-O8-C9 -71°	0.00
2	C1-C2-C3-O4 -115°; C2-C3-O4-C5 -117°; C3-O4-C5-C6 -164°; C5-C6-C7-O8 -119°; C6-C7-O8-C9 68°	1.01
3	C1-C2-C3-O4 5°; C2-C3-O4-C5 78°; C3-O4-C5-C6 -155°; C5-C6-C7-O8 91°; C6-C7-O8-C9 179°	2.16
4	C1-C2-C3-O4 10°; C2-C3-O4-C5 76°; C3-O4-C5-C6 -154°; C5-C6-C7-O8 92°; C6-C7-O8-C9 177°	2.31

## CC(C)(C)C[C@@H](C(=O)O)c1ccc(F)cc1

conformer	shape	relative energy (kJ/mol)
1	C1-C2-C5-C6 -174°; C2-C5-C6-C7 81°; C5-C6-C7-O8 37°; C6-C7-O9-H29 -176°; C5-C6-C10-C11 118°	0.00
2	C1-C2-C5-C6 -169°; C2-C5-C6-C7 172°; C5-C6-C7-O8 32°; C6-C7-O9-H29 -177°; C5-C6-C10-C11 122°	3.81
3	C1-C2-C5-C6 -177°; C2-C5-C6-C7 76°; C5-C6-C7-O8 -136°; C6-C7-O9-H29 177°; C5-C6-C10-C11 129°	5.45
4	C1-C2-C5-C6 -175°; C2-C5-C6-C7 161°; C5-C6-C7-O8 -127°; C6-C7-O9-H29 179°; C5-C6-C10-C11 -51°	7.64
5	C1-C2-C5-C6 -50°; C2-C5-C6-C7 167°; C5-C6-C7-O8 -13°; C6-C7-O9-H29 -9°; C5-C6-C10-C11 -59°	19.63

## CC(=O)CNC(=O)CS(C)(=O)=O

conformer	shape	relative energy (kJ/mol)
1	C1-C2-C4-N5 -167°; C2-C4-N5-C6 69°; C4-N5-C6-O7 10°; N5-C6-C8-S9 53°; C6-C8-S9-C10 57°; hydrogen bond N5-H···O11 2.04 Å	0.00
2	C1-C2-C4-N5 180°; C2-C4-N5-C6 174°; C4-N5-C6-O7 6°; N5-C6-C8-S9 103°; C6-C8-S9-C10 68°	9.05
3	C1-C2-C4-N5 179°; C2-C4-N5-C6 171°; C4-N5-C6-O7 7°; N5-C6-C8-S9 101°; C6-C8-S9-C10 69°	9.10

## C[C@@H](C=O)COc1ccccc1

conformer	shape	relative energy (kJ/mol)
1	C1-C2-C3-O4 122°; C1-C2-C5-O6 62°; C2-C5-O6-C7 -180°; C5-O6-C7-C8 180°	0.00
2	C1-C2-C3-O4 -11°; C1-C2-C5-O6 -64°; C2-C5-O6-C7 179°; C5-O6-C7-C8 2°	1.11
3	C1-C2-C3-O4 0°; C1-C2-C5-O6 172°; C2-C5-O6-C7 180°; C5-O6-C7-C8 179°	2.54
4	C1-C2-C3-O4 129°; C1-C2-C5-O6 61°; C2-C5-O6-C7 78°; C5-O6-C7-C8 -176°	4.77